## Conformers, computed (gas phase, atoms numbered as in the SMILES, hydrogens last, machine-learned potential, ±0.1 kcal/mol)

### CN[C@@H]1CCC[C@H]1S(=O)(=O)Nc1cccnc1NC(=O)NC1CC1

| conformer | shape | energy above the lowest (kcal/mol) |
| --- | --- | --- |
| 1 | C1-N2-C3-C4 -89°; C6-C7-S8-O9 79°; C7-S8-N11-C12 80°; S8-N11-C12-C13 74°; N16-C17-N18-C19 -14°; hydrogen bond N2-H···O20 2.10 Å; hydrogen bond N18-H···N2 1.96 Å; hydrogen bond N21-H···N16 1.92 Å | 0.00 |
| 2 | C1-N2-C3-C4 -76°; C6-C7-S8-O9 45°; C7-S8-N11-C12 72°; S8-N11-C12-C13 69°; N16-C17-N18-C19 136°; hydrogen bond N11-H···O20 1.79 Å | 4.51 |
| 3 | C1-N2-C3-C4 -168°; C6-C7-S8-O9 50°; C7-S8-N11-C12 70°; S8-N11-C12-C13 67°; N16-C17-N18-C19 134°; hydrogen bond N11-H···O20 1.81 Å | 4.81 |
| 4 | C1-N2-C3-C4 -69°; C6-C7-S8-O9 -61°; C7-S8-N11-C12 149°; S8-N11-C12-C13 -91°; N16-C17-N18-C19 -140°; hydrogen bond N11-H···O20 1.74 Å | 5.49 |
| 5 | C1-N2-C3-C4 -163°; C6-C7-S8-O9 46°; C7-S8-N11-C12 97°; S8-N11-C12-C13 64°; N16-C17-N18-C19 -20°; hydrogen bond N21-H···N16 1.96 Å | 6.58 |

### CN[C@@H]1CCC[C@@]2(S)C[C@@H](Cl)NC[C@@H](C(C)(C)C)[C@@H](C)[C@@H]12

| conformer | shape | energy above the lowest (kcal/mol) |
| --- | --- | --- |
| 1 | C1-N2-C3-C4 66°; C6-C7-S8-H33 54°; C13-C14-C15-C16 -73° | 0.00 |
| 2 | C1-N2-C3-C4 -64°; C6-C7-S8-H33 -27°; C13-C14-C15-C16 -167° | 5.18 |
| 3 | C1-N2-C3-C4 -74°; C6-C7-S8-H33 63°; C13-C14-C15-C16 -168° | 5.51 |
| 4 | C1-N2-C3-C4 -74°; C6-C7-S8-H33 63°; C13-C14-C15-C16 71° | 6.53 |
| 5 | C1-N2-C3-C4 -76°; C6-C7-S8-H33 -67°; C13-C14-C15-C16 177° | 7.54 |

### CN[C@@H]1CCC[C@@]2(S)C[C@H](Cl)NC[C@H](C(C)(C)C)[C@H](C)[C@H]12

| conformer | shape | energy above the lowest (kcal/mol) |
| --- | --- | --- |
| 1 | C1-N2-C3-C4 -71°; C6-C7-S8-H33 -72°; C13-C14-C15-C16 46°; N2 on C3 axial; S8 on C7 axial; C9 on C7 equatorial; C19 on C21 equatorial | 0.00 |
| 2 | C1-N2-C3-C4 -141°; C6-C7-S8-H33 -85°; C13-C14-C15-C16 45°; N2 on C3 axial; S8 on C7 axial; C9 on C7 equatorial; C19 on C21 equatorial | 2.37 |
| 3 | C1-N2-C3-C4 -72°; C6-C7-S8-H33 88°; C13-C14-C15-C16 162°; N2 on C3 axial; S8 on C7 axial; C9 on C7 equatorial; C19 on C21 equatorial | 2.40 |
| 4 | C1-N2-C3-C4 -83°; C6-C7-S8-H33 -81°; C13-C14-C15-C16 77° | 3.80 |
| 5 | C1-N2-C3-C4 -66°; C6-C7-S8-H33 175°; C13-C14-C15-C16 163° | 4.23 |

### CN[C@@H]1CCC[C@@]2([N+](=O)[O-])CCO[C@@H]12

| conformer | shape | energy above the lowest (kcal/mol) |
| --- | --- | --- |
| 1 | C1-N2-C3-C4 -74°; C6-C7-N8-O9 119°; N2 on C3 equatorial; N8 on C7 equatorial; C11 on C7 axial; O13 on C14 equatorial | 0.00 |
| 2 | C1-N2-C3-C4 -163°; C6-C7-N8-O9 7°; N2 on C3 axial; N8 on C7 axial; C11 on C7 equatorial; O13 on C14 axial | 0.58 |
| 3 | C1-N2-C3-C4 -66°; C6-C7-N8-O9 -173°; N2 on C3 axial; N8 on C7 axial; C11 on C7 equatorial; O13 on C14 axial | 0.79 |
| 4 | C1-N2-C3-C4 59°; C6-C7-N8-O9 117°; N2 on C3 equatorial; N8 on C7 equatorial; C11 on C7 axial; O13 on C14 equatorial | 1.45 |
| 5 | C1-N2-C3-C4 -74°; C6-C7-N8-O9 169°; N2 on C3 axial; N8 on C7 axial; C11 on C7 equatorial; O13 on C14 axial | 2.33 |